## Conformers of N[C@@H]1[C@@H](Cl)[C@]2(C(=O)CO)C[C@H]([N+](=O)[O-])C[C@]12CC[N+](=O)[O-] (computed, gas phase, atoms numbered as in the SMILES, hydrogens last, machine-learned potential, ±0.4 kJ/mol)

conformer	shape	energy above the lowest (kJ/mol)
1	H22-N1-C2-C3 -171°; C3-C5-C6-O7 74°; C5-C6-C8-O9 170°; C6-C8-O9-H28 7°; C10-C11-N12-O13 -57°; hydrogen bond O9-H···O7 2.03 Å	0.0
2	H22-N1-C2-C3 36°; C3-C5-C6-O7 63°; C5-C6-C8-O9 170°; C6-C8-O9-H28 5°; C10-C11-N12-O13 -57°; hydrogen bond O9-H···O7 2.02 Å	5.1
3	H22-N1-C2-C3 -47°; C3-C5-C6-O7 76°; C5-C6-C8-O9 175°; C6-C8-O9-H28 0°; C10-C11-N12-O13 -49°; hydrogen bond O9-H···O7 2.03 Å	10.0
4	H22-N1-C2-C3 -76°; C3-C5-C6-O7 84°; C5-C6-C8-O9 22°; C6-C8-O9-H28 69°; C10-C11-N12-O13 121°; hydrogen bond N1-H···O20 2.23 Å	10.1
5	H22-N1-C2-C3 -177°; C3-C5-C6-O7 118°; C5-C6-C8-O9 5°; C6-C8-O9-H28 81°; C10-C11-N12-O13 2°	10.7